Computed reaction thermochemistry (isolated molecules, 298.15 K, ±2 kJ/mol)

| reaction | ΔH (kJ/mol) | ΔG (kJ/mol) |
| --- | --- | --- |
| N#CCCN + nitrogen (N#N) -> N#CCCN=[N+]=[N-] + hydrogen ([H][H]) | 328 | 334 |
| Cc1noc(N(O)CNO)n1 -> Cc1noc(N(O)C=NO)n1 + hydrogen ([H][H]) | 81 | 43 |